**Enthalpies of isomers of C6H8N2O4 (calculated, isolated molecules, 298.15 K, ±0.9 kJ/mol)**

isomer: enthalpy above the lowest of these (kJ/mol)
CC(=O)NCC(=O)/N=C\C(=O)O: 3.5
CC(=O)NCC(=O)/N=C/C(=O)O: 0.0